## Computed bond dissociation enthalpy by substituent (isolated molecules, 298.15 K, ±0.6 kcal/mol)

substituent: molecule | product | bond dissociation enthalpy (kcal/mol)
- bromo: O=C(NC(Cl)Br)c1ccccc1 | O=[C]c1ccccc1 + [NH]C(Cl)Br | 93.7
- mercapto: O=C(NC(S)Cl)c1ccccc1 | O=[C]c1ccccc1 + [NH]C(S)Cl | 93.8
- amino: NC(Cl)NC(=O)c1ccccc1 | [NH]C(N)Cl + O=[C]c1ccccc1 | 94.2
- methylthio: CSC(Cl)NC(=O)c1ccccc1 | CSC([NH])Cl + O=[C]c1ccccc1 | 94.3
- chloro: O=C(NC(Cl)Cl)c1ccccc1 | O=[C]c1ccccc1 + [NH]C(Cl)Cl | 95.1
- H: O=C(NCCl)c1ccccc1 | O=[C]c1ccccc1 + [NH]CCl | 95.3
- methoxy: COC(Cl)NC(=O)c1ccccc1 | COC([NH])Cl + O=[C]c1ccccc1 | 95.3
- cyclopropyl: O=C(NC(Cl)C1CC1)c1ccccc1 | O=[C]c1ccccc1 + [NH]C(Cl)C1CC1 | 95.5
- isopropyl: CC(C)C(Cl)NC(=O)c1ccccc1 | CC(C)C([NH])Cl + O=[C]c1ccccc1 | 95.6
- ethyl: CCC(Cl)NC(=O)c1ccccc1 | CCC([NH])Cl + O=[C]c1ccccc1 | 95.6
- tert-butyl: CC(C)(C)C(Cl)NC(=O)c1ccccc1 | CC(C)(C)C([NH])Cl + O=[C]c1ccccc1 | 95.7
- methyl: CC(Cl)NC(=O)c1ccccc1 | CC([NH])Cl + O=[C]c1ccccc1 | 95.7
- hydroxy: O=C(NC(O)Cl)c1ccccc1 | O=[C]c1ccccc1 + [NH]C(O)Cl | 95.7
- acetamido: CC(=O)NC(Cl)NC(=O)c1ccccc1 | CC(=O)NC([NH])Cl + O=[C]c1ccccc1 | 95.9
- fluoro: O=C(NC(F)Cl)c1ccccc1 | O=[C]c1ccccc1 + [NH]C(F)Cl | 96.0
- phenyl: O=C(NC(Cl)c1ccccc1)c1ccccc1 | O=[C]c1ccccc1 + [NH]C(Cl)c1ccccc1 | 96.0
- vinyl: C=CC(Cl)NC(=O)c1ccccc1 | C=CC([NH])Cl + O=[C]c1ccccc1 | 96.3
- acetoxy: CC(=O)OC(Cl)NC(=O)c1ccccc1 | CC(=O)OC([NH])Cl + O=[C]c1ccccc1 | 96.3
- methylsulfonyl: CS(=O)(=O)C(Cl)NC(=O)c1ccccc1 | CS(=O)(=O)C([NH])Cl + O=[C]c1ccccc1 | 96.3
- nitro: O=C(NC(Cl)[N+](=O)[O-])c1ccccc1 | O=[C]c1ccccc1 + [NH]C(Cl)[N+](=O)[O-] | 96.5
- hydroxymethyl: O=C(NC(Cl)CO)c1ccccc1 | O=[C]c1ccccc1 + [NH]C(Cl)CO | 97.1
- ethynyl: C#CC(Cl)NC(=O)c1ccccc1 | C#CC([NH])Cl + O=[C]c1ccccc1 | 97.1
- trifluoromethyl: O=C(NC(Cl)C(F)(F)F)c1ccccc1 | O=[C]c1ccccc1 + [NH]C(Cl)C(F)(F)F | 97.2
- benzyl: O=C(NC(Cl)Cc1ccccc1)c1ccccc1 | O=[C]c1ccccc1 + [NH]C(Cl)Cc1ccccc1 | 97.4
- carbamoyl: NC(=O)C(Cl)NC(=O)c1ccccc1 | [NH]C(Cl)C(N)=O + O=[C]c1ccccc1 | 97.6
- cyano: N#CC(Cl)NC(=O)c1ccccc1 | N#CC([NH])Cl + O=[C]c1ccccc1 | 97.7
- aminomethyl: NCC(Cl)NC(=O)c1ccccc1 | [NH]C(Cl)CN + O=[C]c1ccccc1 | 98.0
- carboxy: O=C(NC(Cl)C(=O)O)c1ccccc1 | O=[C]c1ccccc1 + [NH]C(Cl)C(=O)O | 98.3
- methoxycarbonyl: COC(=O)C(Cl)NC(=O)c1ccccc1 | COC(=O)C([NH])Cl + O=[C]c1ccccc1 | 98.3
- acetyl: CC(=O)C(Cl)NC(=O)c1ccccc1 | CC(=O)C([NH])Cl + O=[C]c1ccccc1 | 98.3
- formyl: O=CC(Cl)NC(=O)c1ccccc1 | [NH]C(Cl)C=O + O=[C]c1ccccc1 | 98.5

- dimethylamino: CN(C)c1ccnc(CCl)n1 | CN(C)c1[c]cnc(CCl)n1 + [H] | 112.7
- 4-methoxyphenyl: COc1ccc(-c2ccnc(CCl)n2)cc1 | COc1ccc(-c2[c]cnc(CCl)n2)cc1 + [H] | 113.2
- allyl: C=CCc1ccnc(CCl)n1 | C=CCc1[c]cnc(CCl)n1 + [H] | 114.5
- aminomethyl: NCc1ccnc(CCl)n1 | NCc1[c]cnc(CCl)n1 + [H] | 114.6
- H: ClCc1ncccn1 | ClCc1nc[c]cn1 + [H] | 114.8
- ethynyl: C#Cc1ccnc(CCl)n1 | C#Cc1[c]cnc(CCl)n1 + [H] | 115.5
- nitro: O=[N+]([O-])c1ccnc(CCl)n1 | O=[N+]([O-])c1[c]cnc(CCl)n1 + [H] | 117.2

- 4-aminophenyl: Nc1ccc(NCC(=O)O)cc1 | Nc1ccc(N[CH]C(=O)O)cc1 + [H] | 77.0
- trimethylsilyl: C[Si](C)(C)NCC(=O)O | C[Si](C)(C)N[CH]C(=O)O + [H] | 77.5
- 4-methylphenyl: Cc1ccc(NCC(=O)O)cc1 | Cc1ccc(N[CH]C(=O)O)cc1 + [H] | 77.9
- tert-butyl: CC(C)(C)NCC(=O)O | CC(C)(C)N[CH]C(=O)O + [H] | 78.3
- phenyl: O=C(O)CNc1ccccc1 | O=C(O)[CH]Nc1ccccc1 + [H] | 78.3
- 4-fluorophenyl: O=C(O)CNc1ccc(F)cc1 | O=C(O)[CH]Nc1ccc(F)cc1 + [H] | 78.4
- methyl: CNCC(=O)O | CN[CH]C(=O)O + [H] | 78.7
- ethyl: CCNCC(=O)O | CCN[CH]C(=O)O + [H] | 78.9
- allyl: C=CCNCC(=O)O | C=CCN[CH]C(=O)O + [H] | 78.9
- aminomethyl: NCNCC(=O)O | NCN[CH]C(=O)O + [H] | 78.9
- silyl: O=C(O)CN[SiH3] | O=C(O)[CH]N[SiH3] + [H] | 79.1
- isopropenyl: C=C(C)NCC(=O)O | C=C(C)N[CH]C(=O)O + [H] | 79.2
- 2-oxopropyl: CC(=O)CNCC(=O)O | CC(=O)CN[CH]C(=O)O + [H] | 79.5
- cyclobutyl: O=C(O)CNC1CCC1 | O=C(O)[CH]NC1CCC1 + [H] | 79.6
- 4-(trifluoromethyl)phenyl: O=C(O)CNc1ccc(C(F)(F)F)cc1 | O=C(O)[CH]Nc1ccc(C(F)(F)F)cc1 + [H] | 79.6
- isopropyl: CC(C)NCC(=O)O | CC(C)N[CH]C(=O)O + [H] | 79.7
- cyclopropyl: O=C(O)CNC1CC1 | O=C(O)[CH]NC1CC1 + [H] | 79.9
- 4-pyridyl: O=C(O)CNc1ccncc1 | O=C(O)[CH]Nc1ccncc1 + [H] | 80.0
- 4-nitrophenyl: O=C(O)CNc1ccc([N+](=O)[O-])cc1 | O=C(O)[CH]Nc1ccc([N+](=O)[O-])cc1 + [H] | 80.1
- methoxymethyl: COCNCC(=O)O | COCN[CH]C(=O)O + [H] | 80.2
- H: glycine, NCC(=O)O | N[CH]C(=O)O + [H] | 80.3
- dimethylamino: CN(C)NCC(=O)O | CN(C)N[CH]C(=O)O + [H] | 80.8
- carboxymethyl: O=C(O)CNCC(=O)O | O=C(O)[CH]NCC(=O)O + [H] | 80.8
- ethynyl: C#CNCC(=O)O | C#CN[CH]C(=O)O + [H] | 81.1
- oxiranyl: O=C(O)CNC1CO1 | O=C(O)[CH]NC1CO1 + [H] | 81.2
- 2-hydroxyethyl: O=C(O)CNCCO | O=C(O)[CH]NCCO + [H] | 82.2
- cyanomethyl: N#CCNCC(=O)O | N#CCN[CH]C(=O)O + [H] | 82.3
- amino: NNCC(=O)O | NN[CH]C(=O)O + [H] | 82.8
- mercapto: O=C(O)CNS | O=C(O)[CH]NS + [H] | 83.1
- methoxycarbonyl: COC(=O)NCC(=O)O | COC(=O)N[CH]C(=O)O + [H] | 83.4
- acetyl: CC(=O)NCC(=O)O | CC(=O)N[CH]C(=O)O + [H] | 83.9
- difluoromethyl: O=C(O)CNC(F)F | O=C(O)[CH]NC(F)F + [H] | 84.1
- formyl: O=CNCC(=O)O | O=CN[CH]C(=O)O + [H] | 84.3
- methoxy: CONCC(=O)O | CON[CH]C(=O)O + [H] | 84.4
- chloro: O=C(O)CNCl | O=C(O)[CH]NCl + [H] | 84.8
- hydroxy: O=C(O)CNO | O=C(O)[CH]NO + [H] | 84.8
- trifluoromethyl: O=C(O)CNC(F)(F)F | O=C(O)[CH]NC(F)(F)F + [H] | 85.1
- methylsulfonyl: CS(=O)(=O)NCC(=O)O | CS(=O)(=O)N[CH]C(=O)O + [H] | 85.3
- nitro: O=C(O)CN[N+](=O)[O-] | O=C(O)[CH]N[N+](=O)[O-] + [H] | 86.5
- trifluoromethoxy: O=C(O)CNOC(F)(F)F | O=C(O)[CH]NOC(F)(F)F + [H] | 87.6